Computed forces (±0.9 kJ/mol/Å), one bond to hydrogen stretched or pressed. Atoms in the order of the SMILES, hydrogens last

molecule,bond,relaxed length (Å),length (Å),"force on H, away from its neighbour (kJ/mol/Å)",energy above the relaxed shape (kJ/mol)
CC[C@H](Nc1ccncc1)C(=O)O,C7–H22,1.082,1.190,-265.3,15.9